Calculated geometry (isolated molecules, Å, at the energy minimum)

**COC(=O)C(=O)C(=O)c1ccco1, C8H6O5**

19
COC(=O)C(=O)C(=O)c1ccco1 C8H6O5
O -0.375 -0.226 -1.753
C -0.328 -0.565 -0.599
H -2.188 -4.136 -0.456
C 1.372 2.049 -0.942
H 1.171 1.662 -1.924
C -0.768 -1.956 -0.151
O -2.088 -2.083 -0.155
H 2.581 3.916 -1.245
H 2.464 3.974 1.485
O -0.122 -0.040 1.679
O 1.368 2.245 1.290
C -2.557 -3.385 0.237
O 0.033 -2.810 0.116
C 0.179 0.305 0.554
H -2.210 -3.615 1.240
C 0.947 1.493 0.235
H -3.637 -3.323 0.203
C 2.098 3.217 -0.586
C 2.060 3.279 0.772

Rotational constants (GHz): 2.415, 0.409, 0.376

**O=[N+]([O-])[C@@H]1CN(Cc2ccccc2)CCO1, C11H14N2O3**

30
O=[N+]([O-])[C@@H]1CN(Cc2ccccc2)CCO1 C11H14N2O3
C -0.316 -1.448 -2.158
H 3.601 1.468 2.856
H 2.263 2.310 0.959
O 0.112 -2.962 -0.426
H -2.932 -0.801 -1.702
H -2.456 1.514 -1.162
C 0.915 -0.577 3.133
C -0.194 1.485 0.145
H 1.015 -0.706 -0.659
H -1.038 2.052 0.542
C 0.161 -0.098 2.070
N -0.747 0.421 -0.682
H 0.412 2.183 -0.455
H 0.538 -1.393 3.732
C -1.681 0.940 -1.669
C 0.638 0.950 1.282
C 1.881 1.504 1.572
H 0.834 0.333 -2.092
H -2.938 0.124 -3.220
H 0.431 -1.963 -2.757
H -1.173 1.604 -2.387
C -2.324 -0.220 -2.393
N -0.767 -2.528 -1.153
H -0.795 -0.544 1.832
H 2.740 -0.387 4.250
O -1.343 -1.079 -2.989
O -1.927 -2.888 -1.160
C 0.299 -0.308 -1.373
C 2.636 1.029 2.641
C 2.154 -0.013 3.423

Rotational constants (GHz): 1.009, 0.348, 0.293

**CN(C)/C=C/C(=O)OCC1CCC1, C10H17NO2**

30
CN(C)/C=C/C(=O)OCC1CCC1 C10H17NO2
C 2.201 2.348 1.041
H 0.049 2.120 1.353
C -0.695 0.141 -0.621
H 2.441 1.428 1.570
O -1.668 0.640 -0.097
C 2.154 3.665 1.846
H 0.479 -4.141 -0.636
H -1.906 -4.652 0.906
C 0.728 2.595 0.644
H 2.851 2.438 0.170
C -1.481 -2.137 -0.566
H -3.276 -3.727 0.270
H 0.986 2.724 -1.480
H 0.115 4.605 1.496
C 0.931 4.085 1.001
H -0.713 2.622 -0.954
C -0.498 -1.275 -0.906
H -2.356 -1.734 -0.069
H 0.425 -1.574 -1.376
N -1.517 -3.471 -0.807
C 0.301 2.274 -0.763
H -0.600 -5.131 -1.640
H -0.014 -3.577 -2.241
H 1.237 4.655 0.122
O 0.376 0.864 -1.023
H 3.031 4.308 1.825
C -2.395 -4.300 -0.008
H 1.871 3.485 2.882
H -2.711 -5.166 -0.587
C -0.346 -4.113 -1.355

Rotational constants (GHz): 2.159, 0.268, 0.262

**CC(C)(C)c1cccc(NS(=O)(=O)c2cccnc2)c1, C15H18N2O2S**

38
CC(C)(C)c1cccc(NS(=O)(=O)c2cccnc2)c1 C15H18N2O2S
H -2.741 1.362 1.808
C 0.342 -2.324 -1.442
C -0.467 3.009 0.637
H 2.284 -3.044 -0.767
N 0.715 4.365 2.215
H -1.141 0.212 3.111
H 0.246 -0.465 -2.583
H 1.201 -2.795 1.173
H 1.638 -3.868 -2.183
N -2.354 1.093 0.914
H 0.977 -4.224 -0.589
C -0.426 3.936 1.676
S -2.017 2.443 0.027
O -3.021 3.385 0.394
C -0.853 -0.319 2.212
H -0.599 -3.419 -3.052
H 0.498 -1.639 3.215
C 0.070 -1.352 2.265
H 0.698 1.794 -0.700
C 1.906 2.943 0.680
H 2.859 2.585 0.320
C -1.403 0.034 0.982
C 1.371 -3.429 -1.222
C 1.851 3.866 1.719
O -1.814 2.035 -1.321
H -1.641 -2.184 -2.347
H -1.348 -3.688 -1.473
H -1.345 4.350 2.069
C 0.718 2.501 0.118
H 2.763 4.228 2.174
H -1.488 -0.343 -1.107
C 0.468 -2.006 1.101
C -0.889 -2.938 -2.117
C 0.954 -1.266 -2.368
C -0.071 -1.655 -0.136
C -1.030 -0.637 -0.174
H 1.247 -1.721 -3.315
H 1.841 -0.824 -1.912

Rotational constants (GHz): 0.519, 0.218, 0.198

**C[P@@](C[C@@H](O)N1CCCCC1)NS(=O)(=O)[C@@H]1C[C@@]1(C)F, C12H24FN2O3PS**

44
C[P@@](C[C@@H](O)N1CCCCC1)NS(=O)(=O)[C@@H]1C[C@@]1(C)F C12H24FN2O3PS
H 3.085 -3.320 -1.031
H -0.899 3.488 0.724
C -1.667 3.060 1.364
H 3.456 -0.473 2.015
H 1.601 -2.632 -4.513
P 1.350 -1.268 1.167
H -4.756 1.057 2.473
H -3.263 3.533 0.024
H -2.384 1.149 3.093
H -0.923 -0.899 0.543
H -1.383 3.269 2.410
C 3.889 -2.431 -2.924
N 1.849 -0.845 -0.438
N -1.695 1.611 1.139
C -4.091 3.050 1.952
H 2.129 -0.047 3.097
C 2.437 -0.092 2.052
H -4.354 1.272 0.772
H -0.259 1.447 -0.671
H -0.689 -0.760 2.280
C -3.020 3.685 1.078
H -5.079 3.441 1.704
H 1.808 0.140 -0.681
H -2.963 4.761 1.251
H 2.414 0.911 1.628
H 4.904 -2.646 -2.628
C -2.661 0.983 2.038
S 1.414 -1.772 -1.708
F 3.560 -4.815 -2.992
O 1.299 -0.891 -2.831
C 2.992 -3.583 -3.211
O 0.317 -2.608 -1.330
H 2.530 -3.955 -5.243
C -0.295 -0.440 1.312
H -2.670 -0.089 1.862
H 1.209 -4.310 -4.113
C -0.343 1.079 1.209
C 2.019 -3.620 -4.342
H 3.725 -1.530 -3.498
C -4.056 1.538 1.788
H 0.202 1.514 2.059
H -3.899 3.305 2.999
C 2.802 -2.811 -1.941
O 0.360 1.543 0.062

Rotational constants (GHz): 0.698, 0.116, 0.110

**C[P@@](C[C@@H](O)N1CCCCC1)NS(=O)(=O)[C@@H]1C[C@]1(C)F, C12H24FN2O3PS**

44
C[P@@](C[C@@H](O)N1CCCCC1)NS(=O)(=O)[C@@H]1C[C@]1(C)F C12H24FN2O3PS
H 2.706 -0.169 -6.147
H 1.430 -1.394 -6.209
C -0.755 -0.333 -0.218
H 0.678 -1.348 1.676
H -1.652 0.869 5.370
H -0.204 -1.273 -0.315
H -0.045 3.371 -0.040
H 1.673 -1.443 3.937
H -0.435 -2.086 2.845
C 0.061 -1.147 2.552
H -1.476 2.448 -0.534
H 2.031 1.301 -1.793
C 0.943 -0.669 3.694
C 0.100 -0.319 4.914
H 1.493 0.212 3.356
H 3.012 -1.804 -5.532
N -0.923 -0.123 2.215
P 0.477 1.027 -0.037
H 0.871 -1.348 -2.443
C -1.665 -0.379 1.003
C -1.796 0.155 3.353
C 0.474 0.070 -4.085
H -0.367 -1.228 5.302
H 0.727 0.085 5.710
O -2.451 -1.567 1.023
H -1.863 -2.318 0.914
O -1.153 1.557 -2.764
O 0.887 2.567 -3.751
N 1.034 1.180 -1.684
H -0.972 2.494 1.182
C 1.798 -0.596 -4.271
C 2.266 -1.016 -5.624
H -1.362 -0.202 -1.113
H -2.402 0.420 0.922
F 2.837 -0.114 -3.509
H -2.533 0.895 3.038
H -0.158 0.162 -4.959
S 0.242 1.492 -3.069
C -0.630 2.472 0.148
C -0.986 0.677 4.528
H -0.527 1.627 4.244
H -2.347 -0.749 3.651
C 0.731 -1.307 -3.513
H 0.231 -2.150 -3.966

Rotational constants (GHz): 0.598, 0.138, 0.133